# Heats of reaction (computed, isolated molecules, 298.15 K, from a machine-learned potential, ±0.6 kcal/mol)

reaction	type	heat of reaction (kcal/mol)
CSCOC(=O)CS + OO = CS(=O)COC(=O)CS + O	oxidation of the sulfur atom with hydrogen peroxide	-50.6
CSCOC(=O)CS + C = CS + CSCOC(C)=O	exchange of groups with methane	0.3
CSCOC(=O)CS + ClCl = CSC(Cl)OC(=O)CS + Cl	chlorination of a saturated carbon	-28.0
CSCOC(=O)CS + ClCl = CSCOC(=O)C(S)Cl + Cl	chlorination of a saturated carbon	-25.6
CSc1ccc(CN)o1 + C = CN + CSc1ccc(C)o1	exchange of groups with methane	5.1
CSc1ccc(CN)o1 + O[N+](=O)[O-] = CSc1oc(CN)cc1[N+](=O)[O-] + O	nitration of the aromatic ring with nitric acid	-28.0
CSc1ccc(CN)o1 + ClCl = CSc1cc(Cl)c(CN)o1 + Cl	chlorination of the aromatic ring	-25.7
CSc1ccc(CN)o1 + ClCl = CSc1oc(CN)cc1Cl + Cl	chlorination of the aromatic ring	-26.4
CC(=O)CC(=O)NCS + CO = COC(C)(O)CC(=O)NCS	addition of methanol to the carbonyl group	-11.5
CC(=O)CC(=O)NCS + O = CC(O)(O)CC(=O)NCS	hydration of the carbonyl group	-7.7
CC(=O)CC(=O)NCS + O = CC(=O)CC(=O)O + NCS	hydrolysis of the C(=O)-N bond	8.0
CC(=O)CC(=O)NCS + NO = CC(CC(=O)NCS)=NO + O	oxime formation	-11.7